Geometry and vibrations of CO[C@H]1CCN(C=O)C(=O)C1, C7H11NO3, computed (isolated molecules, Å, at the energy minimum)

22
CO[C@H]1CCN(C=O)C(=O)C1 C7H11NO3
H 0.074 1.695 0.413
C -2.135 0.044 1.762
H -2.280 1.039 1.334
O -0.927 -0.548 1.333
H -2.991 -0.583 1.497
C 1.619 -0.891 -0.226
N 1.526 0.482 -0.462
C -0.924 -0.891 -0.041
H 0.417 2.024 -1.275
O 2.685 -1.434 -0.042
H 0.436 -2.489 0.460
O 2.687 2.438 -0.595
H 0.300 -2.155 -1.262
C 0.267 1.227 -0.552
H -1.803 -1.506 -0.262
H 3.594 0.628 -0.377
C -0.891 0.335 -0.942
C 2.693 1.235 -0.476
H -1.815 0.908 -0.878
H -2.078 0.132 2.842
C 0.337 -1.693 -0.274
H -0.791 0.002 -1.977

Vibrational wavenumbers, cm⁻¹: 48, 69, 93, 162, 186, 241, 258, 296, 318, 359, 388, 422, 534, 576, 588, 618, 728, 783, 857, 904, 923, 989, 1013, 1050, 1081, 1113, 1118, 1160, 1182, 1189, 1214, 1246, 1278, 1312, 1331, 1355, 1381, 1387, 1396, 1407, 1443, 1456, 1480, 1492, 1508, 1519, 1523, 1751, 1774, 3002, 3004, 3053, 3062, 3063, 3066, 3105, 3107, 3128, 3134, 3146
Zero-point energy: 114.9 kcal/mol
Entropy at 298.15 K (vibrations below 60 cm^-1 counted as 60): 423.9 J/(mol K)
Rotational constants (GHz): 1.741, 0.848, 0.679